**Computed bond lengths and angles (gas phase, atoms numbered as in the SMILES, hydrogens last)**

**OB(O)CBc1ccncc1**

bond	length (Å)
O1-B2	1.367
B2-O3	1.361
B2-C4	1.581
C4-B5	1.554
B5-C6	1.556
C6:C7	1.400
C7:C8	1.388
C8:N9	1.337
N9:C10	1.335
C10:C11	1.390
C11:C6	1.399
O1-H12	0.957
O3-H13	0.960
C4-H14	1.091
C4-H15	1.090
B5-H16	1.197
C7-H17	1.081
C8-H18	1.082
C10-H19	1.082
C11-H20	1.082

angle	value (degrees)
O1-B2-O3	117.7
O1-B2-C4	123.7
O3-B2-C4	118.6
B2-C4-B5	107.4
C4-B5-C6	123.1
B5-C6-C7	123.0
B5-C6-C11	120.7
C7-C6-C11	116.3
C6-C7-C8	119.7
C7-C8-N9	123.7
C8-N9-C10	117.0
N9-C10-C11	123.4
C10-C11-C6	119.9

**OBC[C@H]1CO1**

bond	length (Å)
O1-B2	1.356
B2-C3	1.566
C3-C4	1.498
C4-C5	1.460
C5-O6	1.432
O6-C4	1.433
O1-H7	0.958
B2-H8	1.197
C3-H9	1.094
C3-H10	1.096
C4-H11	1.084
C5-H12	1.083
C5-H13	1.082

angle	value (degrees)
O1-B2-C3	118.9
B2-C3-C4	115.4
C3-C4-C5	121.8
C3-C4-O6	116.7
C5-C4-O6	59.3
C4-C5-O6	59.4
C5-O6-C4	61.3

**OBCCCl**

bond	length (Å)
O1-B2	1.356
B2-C3	1.567
C3-C4	1.511
C4-Cl5	1.794
O1-H6	0.958
B2-H7	1.196
C3-H8	1.095
C3-H9	1.094
C4-H10	1.085
C4-H11	1.085

angle	value (degrees)
O1-B2-C3	118.7
B2-C3-C4	114.5
C3-C4-Cl5	111.6

**OBCCO**

bond	length (Å)
O1-B2	1.348
B2-C3	1.583
C3-C4	1.521
C4-O5	1.434
O1-H6	0.968
B2-H7	1.194
C3-H8	1.098
C3-H9	1.093
C4-H10	1.089
C4-H11	1.091
O5-H12	0.959

angle	value (degrees)
O1-B2-C3	121.9
B2-C3-C4	115.3
C3-C4-O5	112.3

**OBCOC(F)(F)F**

bond	length (Å)
O1-B2	1.342
B2-C3	1.576
C3-O4	1.446
O4-C5	1.338
C5-F6	1.321
C5-F7	1.337
C5-F8	1.337
O1-H9	0.963
B2-H10	1.189
C3-H11	1.092
C3-H12	1.092

angle	value (degrees)
O1-B2-C3	120.7
B2-C3-O4	108.1
C3-O4-C5	115.6
O4-C5-F6	108.4
O4-C5-F7	112.5
O4-C5-F8	112.5
F6-C5-F7	108.4
F6-C5-F8	108.4
F7-C5-F8	106.7

**OBC[SiH3]**

bond	length (Å)
O1-B2	1.358
B2-C3	1.553
C3-Si4	1.873
O1-H5	0.958
B2-H6	1.198
C3-H7	1.092
C3-H8	1.092
Si4-H9	1.477
Si4-H10	1.476
Si4-H11	1.476

angle	value (degrees)
O1-B2-C3	118.7
B2-C3-Si4	111.1